Calculated positions (Å) and forces (eV/Å, ±0.009), distorted molecules. Atoms in the order of the SMILES, hydrogens last

C[C@H]1COC(=O)[C@H]1CCl:

Energy above the relaxed shape: 0.28 eV

Positions:
C1 -1.67 -0.09 -0.38
C2 -0.53 0.51 0.51
C3 -0.35 -0.23 1.80
O4 0.50 -1.34 1.55
C5 1.21 -1.07 0.43
O6 2.01 -1.89 -0.05
C7 0.87 0.29 -0.10
C8 0.99 0.34 -1.62
Cl9 0.66 1.98 -2.25
H10 -1.72 0.42 -1.31
H11 -2.57 0.06 0.20
H12 -1.51 -1.17 -0.50
H13 -0.70 1.59 0.65
H14 -1.26 -0.61 2.24
H15 0.16 0.38 2.58
H16 1.56 0.96 0.34
H17 0.37 -0.32 -2.13
H18 2.02 0.11 -1.95

Forces:
C1 0.81 -0.15 2.08
C2 0.05 0.62 -1.21
C3 -0.03 0.81 1.68
O4 0.38 -0.28 -0.80
C5 2.29 -2.82 -1.03
O6 -2.00 2.06 1.18
C7 -1.05 -0.59 -0.84
C8 1.80 0.96 0.51
Cl9 -0.16 0.10 0.12
H10 -0.13 0.26 -0.82
H11 -0.28 -0.10 -0.31
H12 -0.09 0.22 -0.23
H13 -0.07 -0.56 0.07
H14 -0.22 -0.12 -0.04
H15 -0.43 -0.17 -0.60
H16 0.69 0.82 0.42
H17 -1.28 -1.09 -0.59
H18 -0.28 0.03 0.43

Bond to hydrogen, length, relaxed length, force on H away from its neighbour:
C1–H10 1.06 1.09 0.85
C1–H11 1.08 1.09 0.05
C1–H12 1.10 1.10 -0.20
C2–H13 1.10 1.09 -0.53
C3–H14 1.08 1.08 0.21
C3–H15 1.11 1.09 -0.71
C7–H16 1.06 1.09 1.14
C8–H17 1.04 1.09 1.75
C8–H18 1.11 1.08 -0.40

C[C@H](N)CC#N:

Energy above the relaxed shape: 0.42 eV

Positions:
C1 -1.38 0.88 0.15
C2 -0.35 -0.24 0.02
N3 0.15 -0.56 1.39
C4 0.82 0.25 -0.78
C5 1.82 -0.78 -0.94
N6 2.61 -1.64 -1.06
H7 -1.74 1.21 -0.77
H8 -0.90 1.78 0.60
H9 -2.27 0.58 0.76
H10 -0.80 -1.01 -0.44
H11 -0.58 -0.82 1.95
H12 0.78 -1.30 1.31
H13 0.51 0.53 -1.79
H14 1.29 1.13 -0.36

Forces:
C1 0.61 0.22 2.13
C2 0.73 3.54 2.88
N3 1.13 1.69 -2.46
C4 0.06 0.08 -1.30
C5 1.33 -1.20 -0.08
N6 -0.77 0.77 0.12
H7 -0.68 0.30 -1.93
H8 -0.38 -0.78 0.03
H9 0.71 0.15 -0.24
H10 -1.35 -3.06 -1.67
H11 -2.17 -0.86 1.73
H12 0.90 -1.09 0.17
H13 -0.17 -0.02 0.14
H14 0.04 0.24 0.49

Bond to hydrogen, length, relaxed length, force on H away from its neighbour:
C1–H7 1.04 1.09 2.03
C1–H8 1.11 1.09 -0.78
C1–H9 1.12 1.09 -0.74
C2–H10 1.00 1.10 3.72
N3–H11 0.96 1.01 2.90
N3–H12 0.98 1.02 1.39
C4–H13 1.09 1.10 -0.09
C4–H14 1.08 1.09 0.40

CC(=O)[C@H](O)[C@H](O)CC(C)C:

Energy above the relaxed shape: 0.23 eV

Positions:
C1 1.60 0.92 -2.34
C2 0.69 -0.27 -2.41
O3 -0.20 -0.38 -3.22
C4 0.90 -1.37 -1.39
O5 0.06 -2.46 -1.55
C6 0.73 -0.87 0.05
O7 0.92 -1.97 0.93
C8 -0.63 -0.21 0.28
C9 -0.83 0.32 1.70
C10 0.10 1.48 2.00
C11 -2.28 0.74 1.88
H12 2.63 0.62 -2.21
H13 1.49 1.51 -3.25
H14 1.33 1.54 -1.48
H15 1.93 -1.74 -1.49
H16 -0.56 -2.13 -2.35
H17 1.53 -0.17 0.27
H18 0.36 -2.68 0.60
H19 -0.76 0.61 -0.43
H20 -1.40 -0.95 0.05
H21 -0.61 -0.50 2.39
H22 -0.06 2.30 1.30
H23 1.15 1.19 1.94
H24 -0.07 1.87 3.01
H25 -2.46 1.11 2.89
H26 -2.54 1.55 1.19
H27 -2.97 -0.09 1.70

Forces:
C1 -0.02 -0.01 0.05
C2 -0.09 -0.18 0.05
O3 -0.09 -0.15 0.00
C4 0.87 0.25 0.68
O5 -2.72 0.80 -3.24
C6 0.13 0.19 0.07
O7 0.02 0.03 0.01
C8 0.03 -0.03 -0.01
C9 -0.02 -0.02 -0.01
C10 0.03 0.00 0.01
C11 -0.02 -0.02 0.02
H12 0.01 -0.01 0.00
H13 -0.01 0.00 -0.01
H14 0.00 -0.02 -0.02
H15 0.18 0.22 0.01
H16 1.69 -1.18 2.37
H17 0.01 0.04 0.05
H18 0.01 0.02 -0.01
H19 0.00 0.02 -0.01
H20 -0.01 0.00 0.01
H21 0.00 0.01 0.00
H22 0.00 0.01 0.00
H23 0.00 0.00 0.00
H24 -0.01 0.00 0.00
H25 0.00 0.00 -0.01
H26 0.00 0.01 -0.01
H27 0.01 0.02 0.00

Bond to hydrogen, length, relaxed length, force on H away from its neighbour:
C1–H12 1.08 1.08 0.01
C1–H13 1.09 1.09 0.01
C1–H14 1.09 1.09 -0.03
C4–H15 1.10 1.10 0.09
O5–H16 1.06 0.97 -3.13
C6–H17 1.09 1.09 0.04
O7–H18 0.96 0.96 -0.02
C8–H19 1.09 1.09 0.02
C8–H20 1.09 1.09 0.00
C9–H21 1.09 1.09 -0.01
C10–H22 1.09 1.09 0.01
C10–H23 1.09 1.09 0.00
C10–H24 1.10 1.10 0.00
C11–H25 1.09 1.09 -0.01
C11–H26 1.10 1.10 0.01
C11–H27 1.09 1.09 -0.02